# Electron affinities of radicals, computed (gas phase, 298.15 K, ±0.4 kcal/mol)

{"radical": "CSCC=NC[NH]", "anion": "CSCC=NC[NH-]", "electron_affinity_kcal_per_mol": 28.8}